**Computed reaction enthalpies from bond strengths (isolated molecules, 298.15 K, bond dissociation enthalpies in kcal/mol, machine-learned potential, ±0.5 kcal/mol)**

C=C(C)F + F -> FF + C=CC; broken F-C in C=C(C)F 124.8, F-H in F 136.3; formed F-F in FF 38.3, C-H in C=CC 107.6; ΔH 261.1 - 145.9 = 115.2 kcal/mol

C=C(C)OC + Br -> CBr + C=COC; broken C-C in C=C(C)OC 103.1, Br-H in Br 87.2; formed C-Br in CBr 70.2, C-H in C=COC 109.9; ΔH 190.3 - 180.1 = 10.2 kcal/mol

C=C(C)S(C)(=O)=O + ClCl -> Cl + C=C(C)S(=O)(=O)CCl; broken H-C in C=C(C)S(C)(=O)=O 104.2, Cl-Cl in ClCl 57.8; formed H-Cl in Cl 103.0, C-Cl in C=C(C)S(=O)(=O)CCl 82.1; ΔH 162.0 - 185.1 = -23.1 kcal/mol

C=C(C)[N+](=O)[O-] + N -> CN + C=C[N+](=O)[O-]; broken C-C in C=C(C)[N+](=O)[O-] 109.4, N-H in N 107.2; formed C-N in CN 84.2, C-H in C=C[N+](=O)[O-] 116.7; ΔH 216.6 - 200.9 = 15.7 kcal/mol

C=C(C)c1ccc(C)cc1 + Br -> CBr + C=Cc1ccc(C)cc1; broken C-C in C=C(C)c1ccc(C)cc1 93.5, Br-H in Br 87.2; formed C-Br in CBr 70.2, C-H in C=Cc1ccc(C)cc1 103.3; ΔH 180.7 - 173.5 = 7.2 kcal/mol

C=C(C)c1ccc(Cl)cc1 + OO -> C=C(C)O + Oc1ccc(Cl)cc1; broken C-C in C=C(C)c1ccc(Cl)cc1 113.3, O-O in OO 50.1; formed C-O in C=C(C)O 109.7, C-O in Oc1ccc(Cl)cc1 111.5; ΔH 163.4 - 221.2 = -57.8 kcal/mol

C=C(C)c1ccc(F)cc1 + N -> C=C(N)c1ccc(F)cc1 + C; broken C-C in C=C(C)c1ccc(F)cc1 94.0, N-H in N 107.2; formed C-N in C=C(N)c1ccc(F)cc1 96.3, C-H in C 104.7; ΔH 201.2 - 201.0 = 0.2 kcal/mol